Isomers of C6H10BrNO2, calculated (isolated molecules, 298.15 K, machine-learned potential, ±0.8 kJ/mol)

| isomer | ΔH relative to the lowest isomer listed (kJ/mol) |
| --- | --- |
| O=C(O)[C@@H]1CCCN[C@@H]1Br | 0.0 |
| O=C(O)[C@@H]1CCCN[C@H]1Br | 23.3 |